A relaxed molecule: computed positions (Å); atoms in no particular order

Positions:
C1 -1.520 0.879 2.910
C2 -0.897 0.809 1.545
H3 0.797 -1.073 2.452
C4 1.135 0.877 -0.655
H5 1.219 -1.768 -4.862
H6 2.028 0.299 -0.447
O7 -0.063 -0.743 -3.592
O8 1.715 -1.337 -2.352
H9 1.048 -1.492 0.757
H10 0.002 -2.516 1.743
H11 0.159 -2.785 -3.873
H12 -0.531 -1.833 -5.219
C13 -0.872 -0.676 1.152
C14 0.778 -0.605 -2.559
H15 -0.517 1.073 -1.968
H16 1.623 2.592 0.526
H17 -1.551 1.308 0.822
H18 -1.412 1.385 4.942
H19 -2.518 0.463 2.973
H20 -0.038 2.575 -0.093
C21 0.222 -1.861 -4.441
C22 0.392 0.546 -1.711
C23 0.766 1.956 0.313
C24 -0.913 1.375 3.986
H25 0.084 1.785 3.922
O26 -1.831 -1.151 0.587
C27 0.320 -1.492 1.569
O28 0.376 1.416 1.570

Bonds of each atom but hydrogen, with their lengths:
C1: C2 1.502, H19 1.083, C24 1.331
C2: C1 1.502, C13 1.536, H17 1.095, O28 1.411
C4: H6 1.084, C22 1.333, C23 1.496
O7: C14 1.339, C21 1.432
O8: C14 1.207
C13: C2 1.536, O26 1.210, C27 1.504
C14: O7 1.339, O8 1.207, C22 1.481
C21: H5 1.086, O7 1.432, H11 1.086, H12 1.083
C22: C4 1.333, C14 1.481, H15 1.082
C23: C4 1.496, H16 1.088, H20 1.093, O28 1.423
C24: C1 1.331, H18 1.078, H25 1.080
O26: C13 1.210
C27: H3 1.088, H9 1.091, H10 1.086, C13 1.504
O28: C2 1.411, C23 1.423

Double bonds: C1=C24, C4=C22, O8=C14, C13=O26

SMILES: C=C[C@@H](OC/C=C/C(=O)OC)C(C)=O

Atoms in the order of the SMILES: C24, C1, C2, O28, C23, C4, C22, C14, O8, O7, C21, C13, C27, O26